## Vibrations of O=C(N[C@@H]1CCCCN1)c1nnc(Cl)n1Cc1ccccc1, C15H18ClN5O (computed, isolated molecules, harmonic)

Harmonic vibrations (cm^-1): 13, 25, 30, 44, 58, 72, 83, 105, 150, 173, 193, 211, 226, 247, 289, 311, 339, 349, 364, 399, 411, 444, 461, 478, 498, 532, 544, 568, 587, 628, 636, 671, 694, 708, 725, 789, 799, 804, 827, 834, 865, 865, 866, 905, 937, 942, 955, 959, 983, 995, 1011, 1019, 1027, 1051, 1074, 1092, 1101, 1107, 1127, 1142, 1164, 1175, 1193, 1202, 1211, 1229, 1239, 1248, 1287, 1291, 1321, 1335, 1346, 1363, 1364, 1371, 1385, 1388, 1393, 1404, 1429, 1438, 1475, 1479, 1490, 1491, 1496, 1499, 1501, 1508, 1509, 1535, 1586, 1635, 1655, 1728, 3016, 3020, 3025, 3032, 3038, 3078, 3088, 3092, 3100, 3108, 3163, 3178, 3183, 3191, 3200, 3209, 3464, 3578
Zero-point energy: 205.1 kcal/mol
Entropy at 298.15 K (vibrations below 60 cm^-1 counted as 60): 602.3 J/(mol K)
Rotational constants (GHz): 0.453, 0.134, 0.109